# Tautomers (calculated, isolated molecules, 298.15 K, from a machine-learned potential, ±2 kJ/mol)

tautomer A	tautomer B	ΔH (A to B) (kJ/mol)	ΔG (A to B) (kJ/mol)	B at equilibrium (%)
CS(=O)(=O)C(N)=C(O)OCS	CS(=O)(=O)C(N)C(=O)OCS	-79	-76	>99
CS(=O)(=O)C(=N)C(O)OCS	CS(=O)(=O)C(N)C(=O)OCS	-98	-95	>99
CS(=O)(=O)COC(O)C(=N)C#N	CS(=O)(=O)COC(=O)C(N)C#N	-68	-69	>99
CS(=O)(=O)COC(O)=C(N)C#N	CS(=O)(=O)COC(=O)C(N)C#N	-65	-67	>99
CS(=O)(=O)COC(O)C(=N)C(=O)O	CS(=O)(=O)COC(=O)C(N)C(=O)O	-76	-76	>99
CS(=O)(=O)COC(=O)C(=N)C(O)O	CS(=O)(=O)COC(=O)C(N)C(=O)O	-97	-92	>99
CS(=O)(=O)COC(O)=C(N)C(=O)O	CS(=O)(=O)COC(=O)C(N)C(=O)O	-41	-43	>99
CS(=O)(=O)COC(=O)C(N)=C(O)O	CS(=O)(=O)COC(=O)C(N)C(=O)O	-26	-27	>99
CS(=O)(=O)COC(O)=C(N)C(F)(F)F	CS(=O)(=O)COC(=O)C(N)C(F)(F)F	-84	-84	>99
CS(=O)(=O)COC(O)C(=N)C(F)(F)F	CS(=O)(=O)COC(=O)C(N)C(F)(F)F	-80	-81	>99
CS(=O)(=O)COC(O)=C(N)C(N)=O	CS(=O)(=O)COC(=O)C(N)C(N)=O	-70	-69	>99
CS(=O)(=O)COC(O)C(=N)C(=N)O	CS(=O)(=O)COC(=O)C(N)C(N)=O	-119	-122	>99
CS(=O)(=O)COC(=O)C(N)=C(N)O	CS(=O)(=O)COC(=O)C(N)C(N)=O	-24	-24	>99
CS(=O)(=O)COC(O)C(=N)C(N)=O	CS(=O)(=O)COC(=O)C(N)C(N)=O	-76	-77	>99
CS(=O)(=O)COC(=O)C(N)=CO	CS(=O)(=O)COC(=O)C(N)C=O	4	1	36
CS(=O)(=O)COC(=O)C(=N)CO	CS(=O)(=O)COC(=O)C(N)C=O	-19	-19	>99
CS(=O)(=O)COC(O)C(=N)C=O	CS(=O)(=O)COC(=O)C(N)C=O	-74	-76	>99
CS(=O)(=O)COC(O)C(=N)CN	CS(=O)(=O)COC(=O)C(N)CN	-68	-64	>99
CS(=O)(=O)COC(O)=C(N)CN	CS(=O)(=O)COC(=O)C(N)CN	-88	-87	>99
CS(=O)(=O)COC(O)C(N)C=N	CS(=O)(=O)COC(=O)C(N)CN	-72	-75	>99
CS(=O)(=O)COC(O)C(N)=CN	CS(=O)(=O)COC(=O)C(N)CN	-70	-70	>99
CS(=O)(=O)COC(O)C(N)C=O	CS(=O)(=O)COC(=O)C(N)CO	-55	-57	>99
CS(=O)(=O)COC(O)C(N)=CO	CS(=O)(=O)COC(=O)C(N)CO	-74	-73	>99
CS(=O)(=O)COC(O)=C(N)CO	CS(=O)(=O)COC(=O)C(N)CO	-98	-97	>99
CS(=O)(=O)COC(O)C(=N)CO	CS(=O)(=O)COC(=O)C(N)CO	-82	-81	>99
CS(=O)(=O)COC(O)=C(N)Cc1ccccc1	CS(=O)(=O)COC(=O)C(N)Cc1ccccc1	-100	-98	>99
CS(=O)(=O)COC(O)C(=N)Cc1ccccc1	CS(=O)(=O)COC(=O)C(N)Cc1ccccc1	-64	-66	>99
CS(=O)(=O)COC(O)C(N)=Cc1ccccc1	CS(=O)(=O)COC(=O)C(N)Cc1ccccc1	-78	-78	>99
CS(=O)(=O)COC(O)=C(N)Cl	CS(=O)(=O)COC(=O)C(N)Cl	-105	-105	>99
CS(=O)(=O)COC(O)C(=N)Cl	CS(=O)(=O)COC(=O)C(N)Cl	-67	-67	>99
CS(=O)(=O)COC(O)C(=N)N	CS(=O)(=O)COC(=O)C(N)N	-26	-29	>99
CS(=O)(=O)COC(O)=C(N)N	CS(=O)(=O)COC(=O)C(N)N	-83	-84	>99
CS(=O)(=O)COC(O)C(N)=S	CS(=O)(=O)COC(=O)C(N)S	-2	-6	91
CS(=O)(=O)COC(O)=C(N)S	CS(=O)(=O)COC(=O)C(N)S	-86	-86	>99
CS(=O)(=O)COC(O)C(=N)S	CS(=O)(=O)COC(=O)C(N)S	-56	-58	>99